## Electron affinities of radicals, computed (isolated molecules, 298.15 K, ±3 kJ/mol)

radical: anion | electron affinity (kJ/mol)
CCOCc1cnc2c(Cl)cc(Br)c([S])c2n1: CCOCc1cnc2c(Cl)cc(Br)c([S-])c2n1 | 288